# Geometry and vibrations, computed (gas phase, Å, at the energy minimum)

## C=C(CO/C=C/OC)C1CCC1, C10H16O2

Harmonic vibrations (cm^-1): 37, 45, 69, 78, 122, 168, 184, 230, 244, 272, 281, 309, 369, 380, 464, 514, 559, 620, 693, 737, 781, 789, 797, 911, 918, 926, 940, 945, 962, 981, 993, 1021, 1045, 1059, 1077, 1139, 1184, 1193, 1201, 1234, 1249, 1252, 1254, 1261, 1264, 1278, 1279, 1288, 1356, 1368, 1389, 1440, 1446, 1478, 1483, 1492, 1502, 1508, 1518, 1519, 1703, 1713, 2975, 3006, 3011, 3022, 3056, 3066, 3070, 3074, 3115, 3122, 3136, 3156, 3161, 3237, 3239, 3255
Zero-point energy: 641 kJ/mol
Entropy at 298.15 K (vibrations below 60 cm^-1 counted as 60): 474.5 J/(mol K)
Rotational constants (GHz): 2.497, 0.329, 0.297

28
C=C(CO/C=C/OC)C1CCC1
C 1.149 -0.381 2.120
C 1.009 -0.353 0.796
C -0.323 -0.210 0.124
O -1.361 -0.147 1.074
C -2.623 -0.024 0.568
C -2.948 0.050 -0.729
O -4.212 0.167 -1.229
C -5.248 0.194 -0.273
C 2.148 -0.461 -0.165
C 2.444 0.731 -1.117
C 3.941 0.380 -0.994
C 3.609 -0.365 0.317
H 0.293 -0.303 2.772
H 2.126 -0.490 2.569
H -0.327 0.697 -0.494
H -0.487 -1.061 -0.551
H -3.352 0.005 1.361
H -2.221 0.023 -1.524
H -6.176 0.280 -0.829
H -5.259 -0.725 0.318
H -5.142 1.050 0.398
H 2.028 -1.363 -0.773
H 2.219 1.675 -0.619
H 1.991 0.727 -2.107
H 4.247 -0.313 -1.776
H 4.653 1.200 -0.946
H 3.687 0.307 1.171
H 4.137 -1.290 0.537

## C=C(CO/C=C/OC)CC(=O)O, C8H12O4

Harmonic vibrations (cm^-1): 22, 40, 45, 70, 114, 123, 195, 220, 243, 260, 273, 357, 375, 403, 479, 495, 513, 554, 651, 656, 698, 724, 790, 883, 916, 919, 935, 957, 990, 1012, 1019, 1064, 1159, 1184, 1190, 1225, 1241, 1253, 1262, 1297, 1342, 1355, 1369, 1400, 1419, 1450, 1473, 1478, 1502, 1517, 1519, 1708, 1715, 1818, 3010, 3015, 3061, 3065, 3072, 3108, 3147, 3156, 3237, 3237, 3238, 3772
Zero-point energy: 514 kJ/mol
Entropy at 298.15 K (vibrations below 60 cm^-1 counted as 60): 479.6 J/(mol K)
Rotational constants (GHz): 1.557, 0.404, 0.357

24
C=C(CO/C=C/OC)CC(=O)O
C -2.868 1.540 0.041
C -1.947 0.633 -0.284
C -0.507 0.825 0.080
O -0.066 -0.353 0.740
C 1.246 -0.364 1.121
C 2.131 0.618 0.909
O 3.439 0.607 1.293
C 3.862 -0.540 1.996
C -2.300 -0.623 -1.021
C -1.657 -0.730 -2.379
O -0.934 0.081 -2.896
O -1.999 -1.887 -2.984
H -2.606 2.426 0.602
H -3.902 1.421 -0.250
H -0.393 1.689 0.740
H 0.089 0.983 -0.823
H 1.490 -1.281 1.631
H 1.887 1.534 0.397
H 4.909 -0.387 2.232
H 3.752 -1.439 1.384
H 3.291 -0.664 2.919
H -1.988 -1.499 -0.451
H -3.379 -0.704 -1.159
H -1.553 -1.885 -3.841

## C=C(CO/C=C/OC)Cc1ccccc1, C13H16O2

Harmonic vibrations (cm^-1): 18, 25, 54, 64, 88, 113, 130, 198, 236, 257, 264, 275, 332, 374, 398, 410, 440, 485, 501, 527, 620, 629, 684, 711, 720, 761, 788, 842, 859, 879, 917, 925, 934, 944, 987, 988, 1002, 1005, 1018, 1019, 1050, 1057, 1099, 1171, 1183, 1187, 1192, 1198, 1228, 1240, 1253, 1261, 1320, 1325, 1340, 1353, 1363, 1368, 1406, 1461, 1478, 1482, 1490, 1502, 1512, 1519, 1532, 1633, 1653, 1706, 1709, 2995, 3010, 3050, 3051, 3072, 3101, 3142, 3156, 3169, 3175, 3186, 3195, 3206, 3232, 3235, 3238
Zero-point energy: 687 kJ/mol
Entropy at 298.15 K (vibrations below 60 cm^-1 counted as 60): 513.0 J/(mol K)
Rotational constants (GHz): 0.814, 0.343, 0.267

31
C=C(CO/C=C/OC)Cc1ccccc1
C 2.473 0.462 -2.355
C 1.382 0.548 -1.594
C 0.647 -0.682 -1.160
O -0.722 -0.519 -1.495
C -1.554 -1.527 -1.099
C -1.190 -2.631 -0.434
O -2.023 -3.636 -0.040
C -3.382 -3.473 -0.380
C 0.846 1.861 -1.084
C 0.800 1.902 0.424
C -0.385 1.653 1.114
C -0.410 1.657 2.505
C 0.752 1.910 3.224
C 1.941 2.157 2.544
C 1.963 2.149 1.155
H 2.832 -0.493 -2.716
H 3.034 1.344 -2.633
H 0.738 -0.809 -0.074
H 1.052 -1.570 -1.652
H -2.570 -1.327 -1.397
H -0.174 -2.835 -0.139
H -3.901 -4.345 0.002
H -3.510 -3.416 -1.464
H -3.795 -2.571 0.077
H -0.162 2.006 -1.476
H 1.471 2.669 -1.462
H -1.288 1.449 0.554
H -1.337 1.462 3.026
H 0.733 1.916 4.304
H 2.849 2.355 3.096
H 2.891 2.335 0.628

## C=C(CO/C=C\OC)Cc1ccccc1, C13H16O2

Harmonic vibrations (cm^-1): 23, 28, 39, 61, 78, 86, 112, 141, 185, 205, 246, 274, 346, 359, 402, 413, 434, 500, 526, 564, 616, 628, 708, 715, 753, 759, 762, 842, 864, 868, 873, 922, 938, 942, 974, 993, 997, 1006, 1018, 1041, 1051, 1082, 1102, 1150, 1160, 1170, 1184, 1193, 1201, 1230, 1236, 1259, 1308, 1322, 1325, 1340, 1368, 1390, 1425, 1461, 1480, 1487, 1490, 1502, 1507, 1514, 1533, 1632, 1652, 1707, 1745, 3004, 3013, 3050, 3054, 3078, 3101, 3142, 3154, 3159, 3167, 3173, 3182, 3184, 3191, 3203, 3231
Zero-point energy: 685 kJ/mol
Entropy at 298.15 K (vibrations below 60 cm^-1 counted as 60): 522.3 J/(mol K)
Rotational constants (GHz): 0.689, 0.484, 0.316

31
C=C(CO/C=C\OC)Cc1ccccc1
C 3.492 1.314 0.440
C 2.290 0.736 0.414
C 1.131 1.332 1.150
O 0.490 0.292 1.886
C -0.683 0.683 2.453
C -1.713 -0.151 2.592
O -1.664 -1.444 2.171
C -2.943 -1.982 1.887
C 1.998 -0.513 -0.376
C 0.874 -0.312 -1.364
C 1.110 0.337 -2.577
C 0.076 0.553 -3.480
C -1.214 0.126 -3.177
C -1.459 -0.515 -1.968
C -0.421 -0.734 -1.066
H 4.317 0.914 -0.133
H 3.676 2.200 1.031
H 1.463 2.125 1.826
H 0.414 1.752 0.437
H -0.741 1.692 2.844
H -2.611 0.171 3.106
H -2.796 -3.027 1.637
H -3.404 -1.464 1.042
H -3.600 -1.906 2.756
H 1.719 -1.306 0.319
H 2.905 -0.823 -0.895
H 2.112 0.674 -2.812
H 0.275 1.051 -4.419
H -2.019 0.292 -3.879
H -2.459 -0.848 -1.726
H -0.614 -1.220 -0.118

## C=C(CO/C=C/OC)[S@](C)=O, C7H12O3S

Harmonic vibrations (cm^-1): 28, 42, 44, 93, 136, 182, 225, 231, 237, 270, 277, 323, 326, 354, 421, 450, 471, 588, 618, 656, 700, 758, 805, 936, 939, 962, 973, 981, 982, 998, 1044, 1115, 1159, 1183, 1211, 1235, 1259, 1310, 1331, 1332, 1345, 1388, 1425, 1457, 1470, 1478, 1495, 1502, 1516, 1672, 1717, 3016, 3030, 3046, 3080, 3104, 3138, 3155, 3162, 3166, 3193, 3220, 3239
Zero-point energy: 486 kJ/mol
Entropy at 298.15 K (vibrations below 60 cm^-1 counted as 60): 472.8 J/(mol K)
Rotational constants (GHz): 1.818, 0.436, 0.431

23
C=C(CO/C=C/OC)[S@](C)=O
C -2.334 -0.763 0.495
C -1.201 -0.868 1.185
C -0.490 0.285 1.836
O 0.773 0.584 1.248
C 0.673 1.056 -0.043
C 1.416 2.109 -0.395
O 1.520 2.650 -1.632
C 0.715 2.050 -2.626
S -0.602 -2.529 1.510
C 0.901 -2.433 0.530
O -1.505 -3.463 0.800
H -2.789 0.204 0.329
H -2.816 -1.651 0.107
H -0.270 0.055 2.877
H -1.135 1.167 1.798
H 0.027 0.505 -0.712
H 2.040 2.613 0.327
H 0.908 2.590 -3.546
H 0.975 0.997 -2.754
H -0.343 2.130 -2.367
H 1.387 -3.401 0.626
H 0.618 -2.251 -0.505
H 1.533 -1.636 0.913